Electron affinities of radicals (computed, isolated molecules, 298.15 K, ±0.5 kcal/mol)

| radical | anion | electron affinity (kcal/mol) |
| --- | --- | --- |
| CN([CH]C=O)C(=O)CCl | CN([CH-]C=O)C(=O)CCl | 55.3 |
| CN(CC=O)C(=O)[CH]Cl | CN(CC=O)C(=O)[CH-]Cl | 47.8 |
| CN([CH]C=O)C(=O)CF | CN([CH-]C=O)C(=O)CF | 54.4 |
| CN(CC=O)C(=O)[CH]F | CN(CC=O)C(=O)[CH-]F | 41.8 |
| CN([CH]C=O)C(=O)CN | CN([CH-]C=O)C(=O)CN | 51.9 |
| CN(CC=O)C(=O)[CH]N | CN(CC=O)C(=O)[CH-]N | 27.1 |
| CN([CH]C=O)C(=O)CO | CN([CH-]C=O)C(=O)CO | 54.5 |
| CN(CC=O)C(=O)[CH]O | CN(CC=O)C(=O)[CH-]O | 32.3 |
| CN(CC=O)C(=O)C[O] | CN(CC=O)C(=O)C[O-] | 60.0 |
| CN([CH]C=O)C(=O)CS | CN([CH-]C=O)C(=O)CS | 54.0 |
| CN(CC=O)C(=O)[CH]S | CN(CC=O)C(=O)[CH-]S | 40.4 |
| CN(CC=O)C(=O)C[S] | CN(CC=O)C(=O)C[S-] | 61.5 |
| CN([CH]C=O)C(=O)CS(C)(=O)=O | CN([CH-]C=O)C(=O)CS(C)(=O)=O | 60.1 |
| CN(CC=O)C(=O)[CH]S(C)(=O)=O | CN(CC=O)C(=O)[CH-]S(C)(=O)=O | 73.0 |
| [CH2]S(=O)(=O)CC(=O)N(C)CC=O | [CH2-]S(=O)(=O)CC(=O)N(C)CC=O | 60.9 |